# Conformers, calculated (isolated molecules, atoms numbered as in the SMILES, hydrogens last, from a machine-learned potential, ±0.4 kJ/mol)

## NC[C@H](O)/C=C/C(=O)C=O

conformer	shape	energy above the lowest (kJ/mol)
1	H11-N1-C2-C3 78°; N1-C2-C3-O4 53°; C2-C3-O4-H16 -36°; C2-C3-C5-C6 119°; C5-C6-C7-O8 2°; hydrogen bond O4-H···N1 2.15 Å	0.0
2	H11-N1-C2-C3 161°; N1-C2-C3-O4 -54°; C2-C3-O4-H16 38°; C2-C3-C5-C6 121°; C5-C6-C7-O8 1°; hydrogen bond O4-H···N1 2.16 Å	0.0
3	H11-N1-C2-C3 160°; N1-C2-C3-O4 -53°; C2-C3-O4-H16 38°; C2-C3-C5-C6 118°; C5-C6-C7-O8 -176°; hydrogen bond O4-H···N1 2.15 Å	2.4
4	H11-N1-C2-C3 159°; N1-C2-C3-O4 -51°; C2-C3-O4-H16 36°; C2-C3-C5-C6 -104°; C5-C6-C7-O8 -3°; hydrogen bond O4-H···N1 2.12 Å	4.2
5	H11-N1-C2-C3 -157°; N1-C2-C3-O4 54°; C2-C3-O4-H16 -38°; C2-C3-C5-C6 -111°; C5-C6-C7-O8 -4°; hydrogen bond O4-H···N1 2.18 Å	6.9

## NC[C@H](O)/C=C\C(=O)C=O

conformer	shape	energy above the lowest (kJ/mol)
1	H11-N1-C2-C3 161°; N1-C2-C3-O4 -54°; C2-C3-O4-H16 39°; C2-C3-C5-C6 -84°; C5-C6-C7-O8 13°; hydrogen bond O4-H···N1 2.16 Å	0.0
2	H11-N1-C2-C3 -179°; N1-C2-C3-O4 62°; C2-C3-O4-H16 168°; C2-C3-C5-C6 -174°; C5-C6-C7-O8 -13°; hydrogen bond O4-H···O8 1.96 Å	5.0
3	H11-N1-C2-C3 -156°; N1-C2-C3-O4 52°; C2-C3-O4-H16 -36°; C2-C3-C5-C6 -84°; C5-C6-C7-O8 11°; hydrogen bond O4-H···N1 2.14 Å	5.2
4	H11-N1-C2-C3 176°; N1-C2-C3-O4 -64°; C2-C3-O4-H16 164°; C2-C3-C5-C6 -172°; C5-C6-C7-O8 -14°; hydrogen bond O4-H···O8 2.00 Å	7.9